Enthalpies of isomers, computed (isolated molecules, 298.15 K)

C13H12S (±3 kJ/mol):

isomer                           relative enthalpy (kJ/mol)
c1ccc2c3c(ccc2c1)CCCS3           0.0
c1ccc2c3c(ccc2c1)SCCC3           1.3
c1ccc2cc3c(cc2c1)CCSC3           5.7
c1ccc2c3c(ccc2c1)CCSC3           8.6
c1ccc(CSc2ccccc2)cc1             52.7
C=Cc1cscc1Cc1ccccc1              110.8
c1ccc(-c2cscc2C2CC2)cc1          138.9
C#C[C@@H]1CC[C@@]1(C)C#Cc1cccs1  447.4

C16H32N4O (±1.3 kJ/mol):

isomer                                                        relative enthalpy (kJ/mol)
CN[C@@H]1CC[C@@]1(O)[C@H](N[C@H]1CC[C@H]2CCC[C@@H]2N1)N(C)C   0.0
CN[C@@H]1CC[C@@]1(O)[C@H](N[C@H]1CC[C@@H]2CCC[C@@H]2N1)N(C)C  3.2
CN[C@@H]1CC[C@@]1(O)[C@@H](N[C@H]1CC[C@H]2CCC[C@H]2N1)N(C)C   7.0
CN[C@@H]1CC[C@]1(O)[C@@H](N[C@@H]1CC[C@H]2CCC[C@@H]2N1)N(C)C  9.5

C9H16 (±0.8 kJ/mol):

isomer                          relative enthalpy (kJ/mol)
CC(C)[C@@H]1C[C@H]2CC[C@H]21    0.0
CC(C)[C@@H]1C[C@@H]2CC[C@@H]21  2.3

C8H10OS (±0.8 kJ/mol):

isomer                  relative enthalpy (kJ/mol)
C#C[C@@H](C=C)OC/C=C\S  0.0
C#C[C@@H](C=C)OC/C=C/S  2.4

C9H11N3OS (±3 kJ/mol):

isomer                     relative enthalpy (kJ/mol)
CC(C)Sc1cc2n[nH]cc2c(O)n1  0.0
CCN(C)c1cc(O)cc2snnc12     78.1
C1Cc2nnc3c(c2CN1)CSCO3     124.6
CCc1occc1NCc1csnn1         156.9

C13H13NO3 (±1.1 kJ/mol):

isomer                                         relative enthalpy (kJ/mol)
CO[C@H]1C=C[C@@H](c2ccc([N+](=O)[O-])cc2)C=C1  0.0
CO[C@H]1C=C[C@H](c2ccc([N+](=O)[O-])cc2)C=C1   0.5

C7H10O2 (±0.8 kJ/mol):

isomer                  relative enthalpy (kJ/mol)
C=C(/C=C/[C@@H]1CO1)CO  0.0
C=C(/C=C\[C@@H]1CO1)CO  12.6

C11H17F3OS2 (±1.1 kJ/mol):

isomer                                         relative enthalpy (kJ/mol)
CC(C)(C)[C@@]1(C(F)(F)F)O[C@H]2CCSC[C@@H]2S1   0.0
CC(C)(C)[C@@]1(C(F)(F)F)O[C@@H]2CCSC[C@H]2S1   0.7
CC(C)(C)[C@@]1(C(F)(F)F)O[C@@H]2CCSC[C@@H]2S1  6.5
CC(C)(C)[C@@]1(C(F)(F)F)O[C@H]2CCSC[C@H]2S1    12.2